**Bonds broken and formed (computed, gas phase, 298.15 K, bond dissociation enthalpies in kJ/mol, machine-learned potential, ±2 kJ/mol)**

CC1CCCC1N + OO -> NO + CC1CCCC1O: ΔH -95.0 kJ/mol
  broken: N-C in CC1CCCC1N 351.2, O-O in OO 209.5
  formed: N-O in NO 265.9, C-O in CC1CCCC1O 389.8